Conformers (computed, gas phase, atoms numbered as in the SMILES, hydrogens last, ±0.004 eV)

Nc1ccc(/C=C\[C@H](O)[SiH3])cc1:

conformer	shape	ΔE (eV)
1	H13-N1-C2-C3 -25°; C4-C5-C6-C7 -37°; C6-C7-C8-O9 -134°; C7-C8-O9-H20 56°	0.000
2	H13-N1-C2-C3 27°; C4-C5-C6-C7 -150°; C6-C7-C8-O9 -91°; C7-C8-O9-H20 -40°	0.078
3	H13-N1-C2-C3 -27°; C4-C5-C6-C7 -144°; C6-C7-C8-O9 17°; C7-C8-O9-H20 34°	0.100
4	H13-N1-C2-C3 -27°; C4-C5-C6-C7 55°; C6-C7-C8-O9 23°; C7-C8-O9-H20 -42°	0.107
5	H13-N1-C2-C3 -26°; C4-C5-C6-C7 -126°; C6-C7-C8-O9 -150°; C7-C8-O9-H20 -176°	0.117

O=C(O)[C@H](O)/C=C/C(F)F:

conformer	shape	ΔE (eV)
1	O1-C2-O3-H11 1°; O1-C2-C4-O5 5°; C2-C4-O5-H13 -4°; C2-C4-C6-C7 118°; C6-C7-C8-F9 5°; hydrogen bond O5-H···O1 2.06 Å	0.000
2	O1-C2-O3-H11 1°; O1-C2-C4-O5 6°; C2-C4-O5-H13 -4°; C2-C4-C6-C7 -115°; C6-C7-C8-F9 -10°; hydrogen bond O5-H···O1 2.05 Å	0.067
3	O1-C2-O3-H11 -1°; O1-C2-C4-O5 165°; C2-C4-O5-H13 35°; C2-C4-C6-C7 129°; C6-C7-C8-F9 122°	0.115
4	O1-C2-O3-H11 0°; O1-C2-C4-O5 21°; C2-C4-O5-H13 -29°; C2-C4-C6-C7 -6°; C6-C7-C8-F9 -125°; hydrogen bond O5-H···O1 2.18 Å	0.124
5	O1-C2-O3-H11 178°; O1-C2-C4-O5 -172°; C2-C4-O5-H13 -167°; C2-C4-C6-C7 -116°; C6-C7-C8-F9 126°; hydrogen bond O3-H···O5 1.90 Å	0.169

16
O=C(O)[C@H](O)/C=C/C(F)F conformer 1, 0.000 eV
O 1.9747 2.1299 0.4404
C 0.9903 1.8618 -0.1972
O 0.8547 2.0922 -1.5067
C -0.2423 1.2209 0.4144
O -0.0713 1.1119 1.7967
C -0.5059 -0.1053 -0.2471
C -0.4781 -1.2536 0.4185
C -0.7424 -2.5692 -0.2282
F -0.8986 -2.4444 -1.5702
F 0.3183 -3.3995 -0.0232
H 1.6823 2.4833 -1.8152
H -1.0843 1.8867 0.1953
H 0.8249 1.4157 1.9878
H -0.7250 -0.0818 -1.3061
H -0.2707 -1.2759 1.4791
H -1.6266 -3.0726 0.1618

16
O=C(O)[C@H](O)/C=C/C(F)F conformer 2, 0.067 eV
O -2.5886 1.2337 -1.2467
C -1.5532 0.6200 -1.2775
O -0.6054 0.7898 -2.2017
C -1.1897 -0.4409 -0.2534
O -2.2854 -0.6558 0.5958
C 0.0140 -0.0109 0.5339
C 1.1761 -0.6521 0.4855
C 2.3757 -0.2338 1.2654
F 2.1904 0.9759 1.8466
F 3.4440 -0.1228 0.4278
H -0.9089 1.4858 -2.7984
H -0.9543 -1.3563 -0.8030
H -2.9634 -0.0183 0.3386
H -0.1120 0.8586 1.1666
H 1.3110 -1.5335 -0.1287
H 2.6499 -0.9395 2.0494

16
O=C(O)[C@H](O)/C=C/C(F)F conformer 3, 0.115 eV
O 0.7616 1.7048 1.9681
C 0.5679 0.5215 1.9764
O 1.1793 -0.3282 2.8233
C -0.4432 -0.1932 1.0884
O -0.2677 -1.5830 1.0356
C -0.3966 0.3873 -0.2916
C -0.2638 -0.3480 -1.3895
C -0.2309 0.2843 -2.7324
F 0.9231 -0.0411 -3.3767
F -1.2477 -0.1912 -3.5032
H 1.7708 0.2011 3.3730
H -1.4185 0.0599 1.5284
H 0.0294 -1.8853 1.8965
H -0.4827 1.4651 -0.3444
H -0.1735 -1.4242 -1.3493
H -0.3076 1.3701 -2.7027

16
O=C(O)[C@H](O)/C=C/C(F)F conformer 4, 0.124 eV
O -0.9377 2.4563 -0.5483
C -0.0300 1.8987 0.0092
O 0.2569 2.0546 1.3092
C 0.9032 0.9304 -0.6880
O 0.8600 1.1567 -2.0752
C 0.5653 -0.5074 -0.3838
C -0.3496 -0.9354 0.4794
C -0.6401 -2.3824 0.7002
F -1.9701 -2.6099 0.5134
F 0.0308 -3.1641 -0.1789
H -0.3880 2.6794 1.6663
H 1.9215 1.1350 -0.3530
H -0.0220 1.4931 -2.2725
H 1.1276 -1.2204 -0.9724
H -0.9364 -0.2608 1.0893
H -0.3915 -2.7237 1.7051

O=C(O)[C@H](O)/C=C\C(F)F:

conformer	shape	ΔE (eV)
1	O1-C2-O3-H11 1°; O1-C2-C4-O5 5°; C2-C4-O5-H13 -7°; C2-C4-C6-C7 117°; C6-C7-C8-F9 -82°; hydrogen bond O5-H···O1 2.05 Å	0.000
2	O1-C2-O3-H11 1°; O1-C2-C4-O5 1°; C2-C4-O5-H13 1°; C2-C4-C6-C7 123°; C6-C7-C8-F9 -112°; hydrogen bond O5-H···O1 2.03 Å	0.004
3	O1-C2-O3-H11 -179°; O1-C2-C4-O5 4°; C2-C4-O5-H13 -1°; C2-C4-C6-C7 -105°; C6-C7-C8-F9 65°; hydrogen bond O5-H···O1 1.99 Å	0.045

16
O=C(O)[C@H](O)/C=C\C(F)F conformer 1, 0.000 eV
O 0.8934 -1.4187 -2.0728
C 0.7940 -0.2519 -1.8000
O 0.5254 0.7108 -2.6879
C 0.9732 0.2821 -0.3887
O 1.3587 -0.7650 0.4526
C -0.2809 0.9901 0.0468
C -1.0982 0.6627 1.0467
C -0.9743 -0.4968 1.9850
F -1.4614 -1.6289 1.4008
F -1.7630 -0.2500 3.0687
H 0.4242 0.2844 -3.5487
H 1.7770 1.0250 -0.4374
H 1.3011 -1.5757 -0.0702
H -0.5264 1.8598 -0.5496
H -1.9729 1.2747 1.2227
H 0.0301 -0.7027 2.3319

16
O=C(O)[C@H](O)/C=C\C(F)F conformer 2, 0.004 eV
O -1.2341 0.6559 -2.4023
C -0.5002 1.1707 -1.6003
O -0.4979 2.4751 -1.3113
C 0.5457 0.3878 -0.8227
O 0.5035 -0.9491 -1.2281
C 0.3542 0.6021 0.6538
C 0.1560 -0.2937 1.6199
C 0.0716 -1.7792 1.5161
F -1.2055 -2.1714 1.7938
F 0.8580 -2.3173 2.4923
H -1.1845 2.8875 -1.8513
H 1.5139 0.8279 -1.0928
H -0.1816 -1.0079 -1.9069
H 0.3985 1.6454 0.9406
H 0.0394 0.0653 2.6351
H 0.3631 -2.1991 0.5641

16
O=C(O)[C@H](O)/C=C\C(F)F conformer 3, 0.045 eV
O -1.1275 -1.7125 -2.2560
C -0.7811 -0.7670 -1.6017
O -1.2792 0.4507 -1.7981
C 0.2722 -0.9244 -0.4983
O 0.7390 -2.2420 -0.4967
C -0.3234 -0.5894 0.8402
C -0.1105 0.5337 1.5247
C 0.7859 1.6251 1.0438
F 0.2726 2.1951 -0.1087
F 0.8557 2.6106 1.9603
H -0.8743 1.0887 -1.1940
H 1.0921 -0.2386 -0.7401
H 0.2479 -2.6949 -1.1980
H -0.9796 -1.3505 1.2424
H -0.5884 0.7090 2.4779
H 1.7986 1.3062 0.8025

O=C(O)[C@H](O)/C=C/C1CC1:

conformer	shape	ΔE (eV)
1	O1-C2-O3-H11 1°; O1-C2-C4-O5 6°; C2-C4-O5-H13 -5°; C2-C4-C6-C7 119°; C6-C7-C8-C9 -18°; hydrogen bond O5-H···O1 2.06 Å	0.000
2	O1-C2-O3-H11 0°; O1-C2-C4-O5 4°; C2-C4-O5-H13 -3°; C2-C4-C6-C7 118°; C6-C7-C8-C9 35°; hydrogen bond O5-H···O1 2.05 Å	0.022
3	O1-C2-O3-H11 0°; O1-C2-C4-O5 7°; C2-C4-O5-H13 -4°; C2-C4-C6-C7 -115°; C6-C7-C8-C9 -90°; hydrogen bond O5-H···O1 2.05 Å	0.024
4	O1-C2-O3-H11 0°; O1-C2-C4-O5 8°; C2-C4-O5-H13 -5°; C2-C4-C6-C7 -118°; C6-C7-C8-C9 -31°; hydrogen bond O5-H···O1 2.05 Å	0.046
5	O1-C2-O3-H11 178°; O1-C2-C4-O5 -170°; C2-C4-O5-H13 -158°; C2-C4-C6-C7 -119°; C6-C7-C8-C9 -13°; hydrogen bond O3-H···O5 1.89 Å	0.092

O=C(O)[C@H](O)/C=C\C1CC1:

conformer	shape	ΔE (eV)
1	O1-C2-O3-H11 1°; O1-C2-C4-O5 9°; C2-C4-O5-H13 -7°; C2-C4-C6-C7 -100°; C6-C7-C8-C9 -65°; hydrogen bond O5-H···O1 2.06 Å	0.000
2	O1-C2-O3-H11 174°; O1-C2-C4-O5 -6°; C2-C4-O5-H13 8°; C2-C4-C6-C7 -87°; C6-C7-C8-C9 121°; hydrogen bond O5-H···O1 2.02 Å	0.006
3	O1-C2-O3-H11 0°; O1-C2-C4-O5 7°; C2-C4-O5-H13 -5°; C2-C4-C6-C7 -119°; C6-C7-C8-C9 122°; hydrogen bond O5-H···O1 2.05 Å	0.020
4	O1-C2-O3-H11 178°; O1-C2-C4-O5 -170°; C2-C4-O5-H13 -161°; C2-C4-C6-C7 -115°; C6-C7-C8-C9 116°; hydrogen bond O3-H···O5 1.89 Å	0.073
5	O1-C2-O3-H11 1°; O1-C2-C4-O5 14°; C2-C4-O5-H13 -20°; C2-C4-C6-C7 93°; C6-C7-C8-C9 -149°; hydrogen bond O5-H···O1 2.12 Å	0.075

O=C(O)[C@H](O)/C=C/CCO:

conformer	shape	ΔE (eV)
1	O1-C2-O3-H11 1°; O1-C2-C4-O5 7°; C2-C4-O5-H13 -6°; C2-C4-C6-C7 114°; C6-C7-C8-C9 -109°; hydrogen bond O5-H···O1 2.06 Å	0.000
2	O1-C2-O3-H11 169°; O1-C2-C4-O5 -21°; C2-C4-O5-H13 19°; C2-C4-C6-C7 -101°; C6-C7-C8-C9 -106°; hydrogen bond O3-H···O10 2.05 Å; hydrogen bond O5-H···O1 2.05 Å	0.028
3	O1-C2-O3-H11 1°; O1-C2-C4-O5 6°; C2-C4-O5-H13 -5°; C2-C4-C6-C7 117°; C6-C7-C8-C9 -115°; hydrogen bond O5-H···O1 2.06 Å	0.063
4	O1-C2-O3-H11 1°; O1-C2-C4-O5 9°; C2-C4-O5-H13 -9°; C2-C4-C6-C7 118°; C6-C7-C8-C9 6°; hydrogen bond O5-H···O1 2.06 Å	0.084
5	O1-C2-O3-H11 0°; O1-C2-C4-O5 8°; C2-C4-O5-H13 -5°; C2-C4-C6-C7 -115°; C6-C7-C8-C9 -113°; hydrogen bond O5-H···O1 2.05 Å	0.095